Computed enthalpies of isomers (isolated molecules, 298.15 K, from a machine-learned potential, ±0.2 kcal/mol)

**C4H3F2N3OS**

isomer	ΔH relative to the lowest isomer listed (kcal/mol)
O/N=C(/c1csnn1)C(F)F	4.3
O/N=C(\c1csnn1)C(F)F	0.0

**C5H7NO3**

isomer	ΔH relative to the lowest isomer listed (kcal/mol)
CC(=O)N/C=C\C(=O)O	0.0
CC(=O)N/C=C/C(=O)O	5.4

**C11H12ClN2O2PS**

isomer	ΔH relative to the lowest isomer listed (kcal/mol)
CP(C)[C@@H]1c2c(Cl)ccc(C#N)c2[C@@H]1S(N)(=O)=O	3.1
CP(C)[C@@H]1c2c(Cl)ccc(C#N)c2[C@H]1S(N)(=O)=O	0.0

**C4H6BrN5O**

isomer	ΔH relative to the lowest isomer listed (kcal/mol)
C[C@@H](/C=N/O)n1nnnc1Br	0.1
C[C@@H](/C=N\O)n1nnnc1Br	0.0

**C11H12O3**

isomer	ΔH relative to the lowest isomer listed (kcal/mol)
CC(=O)C/C=C\[C@@H](C=O)c1ccco1	0.0
CC(=O)C/C=C/[C@@H](C=O)c1ccco1	0.0

**C5H6O2**

isomer	ΔH relative to the lowest isomer listed (kcal/mol)
O=C/C=C/[C@@H]1CO1	0.0
O=C/C=C\[C@@H]1CO1	2.7

**C20H34N4**

isomer	ΔH relative to the lowest isomer listed (kcal/mol)
CN(c1ccn[nH]1)[C@H]1C[C@H](N(C)[C@@]23CCCCC[C@@H]2CCCC3)C1	0.0
CN(c1ccn[nH]1)[C@H]1C[C@@H](N(C)[C@@]23CCCCC[C@@H]2CCCC3)C1	4.7
CN(c1ccn[nH]1)[C@H]1C[C@H](N(C)[C@@]23CCCCC[C@H]2CCCC3)C1	2.9
CN(c1ccn[nH]1)[C@H]1C[C@@H](N(C)[C@@]23CCCCC[C@H]2CCCC3)C1	1.2

**C9H11N3O4**

isomer	ΔH relative to the lowest isomer listed (kcal/mol)
CCc1cc(OC)nc([N+](=O)[O-])c1/C=N/O	0.0
CCc1cc(OC)nc([N+](=O)[O-])c1/C=N\O	0.5